**Bond dissociation enthalpies, computed (gas phase, 298.15 K, machine-learned potential, ±2 kJ/mol)**

C=Cc1cccc(C(=O)CCC)c1

| bond | radicals formed | bond dissociation enthalpy (kJ/mol) |
| --- | --- | --- |
| C-C | [CH]=C + CCCC(=O)c1c[c]ccc1 | 485 |
| C-C | C=Cc1c[c]ccc1 + CCC[C]=O | 409 |
| C-C | C=Cc1cccc([C]=O)c1 + [CH2]CC | 353 |
| C-C | [CH2]C(=O)c1cccc(C=C)c1 + [CH2]C | 350 |
| C-C | [CH2]CC(=O)c1cccc(C=C)c1 + [CH3] | 375 |
| C-H | [CH]=Cc1cccc(C(=O)CCC)c1 + [H] | 464 |
| C-H | C=[C]c1cccc(C(=O)CCC)c1 + [H] | 433 |
| C-H | C=Cc1[c]ccc(C(=O)CCC)c1 + [H] | 470 |
| C-H | C=Cc1c[c]cc(C(=O)CCC)c1 + [H] | 472 |
| C-H | C=Cc1cc[c]c(C(=O)CCC)c1 + [H] | 469 |
| C-H | C=Cc1cccc(C(=O)[CH]CC)c1 + [H] | 385 |
| C-H | C=Cc1cccc(C(=O)C[CH]C)c1 + [H] | 413 |
| C-H | [CH2]CCC(=O)c1cccc(C=C)c1 + [H] | 424 |
| C-H | C=Cc1[c]c(C(=O)CCC)ccc1 + [H] | 465 |

COC(=O)c1ccc(S(C)(=O)=O)cn1

| bond | radicals formed | bond dissociation enthalpy (kJ/mol) |
| --- | --- | --- |
| C-O | [CH3] + CS(=O)(=O)c1ccc(C([O])=O)nc1 | 371 |
| C-O | C[O] + CS(=O)(=O)c1ccc([C]=O)nc1 | 424 |
| C-C | CO[C]=O + CS(=O)(=O)c1cc[c]nc1 | 418 |
| C-S | COC(=O)c1cc[c]cn1 + C[S](=O)=O | 340 |
| C-S | COC(=O)c1ccc([S](=O)=O)cn1 + [CH3] | 303 |
| C-H | [CH2]OC(=O)c1ccc(S(C)(=O)=O)cn1 + [H] | 416 |
| C-H | COC(=O)c1[c]cc(S(C)(=O)=O)cn1 + [H] | 483 |
| C-H | COC(=O)c1c[c]c(S(C)(=O)=O)cn1 + [H] | 477 |
| C-H | [CH2]S(=O)(=O)c1ccc(C(=O)OC)nc1 + [H] | 437 |
| C-H | COC(=O)c1ccc(S(C)(=O)=O)[c]n1 + [H] | 454 |

CC(C)CC(=O)Nc1cccc(C(C)C)c1

| bond | radicals formed | bond dissociation enthalpy (kJ/mol) |
| --- | --- | --- |
| C-C | [CH3] + C[CH]CC(=O)Nc1cccc(C(C)C)c1 | 370 |
| C-C | C[CH]C + [CH2]C(=O)Nc1cccc(C(C)C)c1 | 355 |
| C-C | [CH2]C(C)C + CC(C)c1cccc(N[C]=O)c1 | 368 |
| C-N | CC(C)C[C]=O + CC(C)c1cccc([NH])c1 | 350 |
| C-N | CC(C)CC([NH])=O + CC(C)c1c[c]ccc1 | 462 |
| C-C | CC(C)CC(=O)Nc1c[c]ccc1 + C[CH]C | 423 |
| C-C | C[CH]c1cccc(NC(=O)CC(C)C)c1 + [CH3] | 322 |
| C-H | [CH2]C(C)CC(=O)Nc1cccc(C(C)C)c1 + [H] | 425 |
| C-H | C[C](C)CC(=O)Nc1cccc(C(C)C)c1 + [H] | 405 |
| C-H | CC(C)[CH]C(=O)Nc1cccc(C(C)C)c1 + [H] | 393 |
| N-H | CC(C)CC(=O)[N]c1cccc(C(C)C)c1 + [H] | 416 |
| C-H | CC(C)CC(=O)Nc1[c]ccc(C(C)C)c1 + [H] | 474 |
| C-H | CC(C)CC(=O)Nc1c[c]cc(C(C)C)c1 + [H] | 471 |
| C-H | CC(C)CC(=O)Nc1cc[c]c(C(C)C)c1 + [H] | 473 |
| C-H | C[C](C)c1cccc(NC(=O)CC(C)C)c1 + [H] | 364 |
| C-H | [CH2]C(C)c1cccc(NC(=O)CC(C)C)c1 + [H] | 426 |
| C-H | CC(C)CC(=O)Nc1[c]c(C(C)C)ccc1 + [H] | 470 |

CN(C)c1c[nH]c2cc(C=O)ccc12

| bond | radicals formed | bond dissociation enthalpy (kJ/mol) |
| --- | --- | --- |
| C-N | [CH3] + C[N]c1c[nH]c2cc(C=O)ccc12 | 273 |
| C-N | C[N]C + O=Cc1ccc2[c]c[nH]c2c1 | 418 |
| C-C | CN(C)c1c[nH]c2c[c]ccc12 + [CH]=O | 422 |
| C-H | [CH2]N(C)c1c[nH]c2cc(C=O)ccc12 + [H] | 386 |
| C-H | CN(C)c1[c][nH]c2cc(C=O)ccc12 + [H] | 460 |
| N-H | CN(C)C1=C[N]c2cc(C=O)ccc21 + [H] | 337 |
| C-H | CN(C)c1c[nH]c2[c]c(C=O)ccc12 + [H] | 478 |
| C-H | CN(C)c1c[nH]c2cc([C]=O)ccc12 + [H] | 380 |
| C-H | CN(C)c1c[nH]c2cc(C=O)[c]cc12 + [H] | 476 |
| C-H | CN(C)c1c[nH]c2cc(C=O)c[c]c12 + [H] | 471 |

C=CCOc1cccc(O)c1

| bond | radicals formed | bond dissociation enthalpy (kJ/mol) |
| --- | --- | --- |
| C-C | [CH]=C + [CH2]Oc1cccc(O)c1 | 410 |
| C-O | [CH2]C=C + [O]c1cccc(O)c1 | 214 |
| C-O | C=CC[O] + Oc1c[c]ccc1 | 427 |
| C-O | C=CCOc1c[c]ccc1 + [OH] | 466 |
| C-H | [CH]=CCOc1cccc(O)c1 + [H] | 466 |
| C-H | C=[C]COc1cccc(O)c1 + [H] | 456 |
| C-H | C=C[CH]Oc1cccc(O)c1 + [H] | 342 |
| C-H | C=CCOc1[c]ccc(O)c1 + [H] | 475 |
| C-H | C=CCOc1c[c]cc(O)c1 + [H] | 471 |
| C-H | C=CCOc1cc[c]c(O)c1 + [H] | 478 |
| O-H | C=CCOc1cccc([O])c1 + [H] | 361 |
| C-H | C=CCOc1[c]c(O)ccc1 + [H] | 477 |

OCCC=C=CC1CCC1

| bond | radicals formed | bond dissociation enthalpy (kJ/mol) |
| --- | --- | --- |
| C-O | [OH] + [CH2]CC=C=CC1CCC1 | 400 |
| C-C | [CH2]O + [CH2]C=C=CC1CCC1 | 315 |
| C-C | [CH2]CO + [CH]=C=CC1CCC1 | 335 |
| C-C | [CH]=C=CCCO + [CH]1CCC1 | 337 |
| O-H | [O]CCC=C=CC1CCC1 + [H] | 444 |
| C-H | O[CH]CC=C=CC1CCC1 + [H] | 398 |
| C-H | OC[CH]C=C=CC1CCC1 + [H] | 370 |
| C-H | OCC[C]=C=CC1CCC1 + [H] | 365 |
| C-H | OCCC=C=[C]C1CCC1 + [H] | 365 |
| C-H | OCCC=C=C[C]1CCC1 + [H] | 360 |
| C-H | OCCC=C=CC1[CH]CC1 + [H] | 416 |
| C-H | OCCC=C=CC1C[CH]C1 + [H] | 420 |